**Computed effects of one substituent (gas phase, 298.15 K, machine-learned potential, ±0.5 kcal/mol)**

**Bond dissociation enthalpy**

substituent,molecule,product,bond dissociation enthalpy (kcal/mol)
acetamido,CC(=O)Nc1cccc(S(=O)(=O)NCBr)c1,CC(=O)Nc1cccc(S([NH])(=O)=O)c1 + [CH2]Br,89.3
isopropyl,CC(C)c1cccc(S(=O)(=O)NCBr)c1,CC(C)c1cccc(S([NH])(=O)=O)c1 + [CH2]Br,89.4
dimethylamino,CN(C)c1cccc(S(=O)(=O)NCBr)c1,CN(C)c1cccc(S([NH])(=O)=O)c1 + [CH2]Br,89.6
H,O=S(=O)(NCBr)c1ccccc1,[NH]S(=O)(=O)c1ccccc1 + [CH2]Br,89.8
amino,Nc1cccc(S(=O)(=O)NCBr)c1,[NH]S(=O)(=O)c1cccc(N)c1 + [CH2]Br,89.8
hydroxymethyl,O=S(=O)(NCBr)c1cccc(CO)c1,[NH]S(=O)(=O)c1cccc(CO)c1 + [CH2]Br,89.8
methyl,Cc1cccc(S(=O)(=O)NCBr)c1,Cc1cccc(S([NH])(=O)=O)c1 + [CH2]Br,89.9
phenyl,O=S(=O)(NCBr)c1cccc(-c2ccccc2)c1,[NH]S(=O)(=O)c1cccc(-c2ccccc2)c1 + [CH2]Br,89.9
acetoxy,CC(=O)Oc1cccc(S(=O)(=O)NCBr)c1,CC(=O)Oc1cccc(S([NH])(=O)=O)c1 + [CH2]Br,89.9
fluoro,O=S(=O)(NCBr)c1cccc(F)c1,[NH]S(=O)(=O)c1cccc(F)c1 + [CH2]Br,89.9
ethynyl,C#Cc1cccc(S(=O)(=O)NCBr)c1,C#Cc1cccc(S([NH])(=O)=O)c1 + [CH2]Br,90.0
methoxy,COc1cccc(S(=O)(=O)NCBr)c1,COc1cccc(S([NH])(=O)=O)c1 + [CH2]Br,90.0
carbamoyl,NC(=O)c1cccc(S(=O)(=O)NCBr)c1,[NH]S(=O)(=O)c1cccc(C(N)=O)c1 + [CH2]Br,90.1
methoxycarbonyl,COC(=O)c1cccc(S(=O)(=O)NCBr)c1,COC(=O)c1cccc(S([NH])(=O)=O)c1 + [CH2]Br,90.1
chloro,O=S(=O)(NCBr)c1cccc(Cl)c1,[NH]S(=O)(=O)c1cccc(Cl)c1 + [CH2]Br,90.1
carboxy,O=C(O)c1cccc(S(=O)(=O)NCBr)c1,[NH]S(=O)(=O)c1cccc(C(=O)O)c1 + [CH2]Br,90.1
bromo,O=S(=O)(NCBr)c1cccc(Br)c1,[NH]S(=O)(=O)c1cccc(Br)c1 + [CH2]Br,90.1
trifluoromethyl,O=S(=O)(NCBr)c1cccc(C(F)(F)F)c1,[NH]S(=O)(=O)c1cccc(C(F)(F)F)c1 + [CH2]Br,90.1
cyano,N#Cc1cccc(S(=O)(=O)NCBr)c1,N#Cc1cccc(S([NH])(=O)=O)c1 + [CH2]Br,90.2
methylsulfonyl,CS(=O)(=O)c1cccc(S(=O)(=O)NCBr)c1,CS(=O)(=O)c1cccc(S([NH])(=O)=O)c1 + [CH2]Br,90.2
ethyl,CCc1cccc(S(=O)(=O)NCBr)c1,CCc1cccc(S([NH])(=O)=O)c1 + [CH2]Br,90.2
acetyl,CC(=O)c1cccc(S(=O)(=O)NCBr)c1,CC(=O)c1cccc(S([NH])(=O)=O)c1 + [CH2]Br,90.2
methylthio,CSc1cccc(S(=O)(=O)NCBr)c1,CSc1cccc(S([NH])(=O)=O)c1 + [CH2]Br,90.3
tert-butyl,CC(C)(C)c1cccc(S(=O)(=O)NCBr)c1,CC(C)(C)c1cccc(S([NH])(=O)=O)c1 + [CH2]Br,90.3
nitro,O=[N+]([O-])c1cccc(S(=O)(=O)NCBr)c1,[NH]S(=O)(=O)c1cccc([N+](=O)[O-])c1 + [CH2]Br,90.4
cyclopropyl,O=S(=O)(NCBr)c1cccc(C2CC2)c1,[NH]S(=O)(=O)c1cccc(C2CC2)c1 + [CH2]Br,90.4
aminomethyl,NCc1cccc(S(=O)(=O)NCBr)c1,[NH]S(=O)(=O)c1cccc(CN)c1 + [CH2]Br,90.6
vinyl,C=Cc1cccc(S(=O)(=O)NCBr)c1,C=Cc1cccc(S([NH])(=O)=O)c1 + [CH2]Br,92.3
hydroxy,O=S(=O)(NCBr)c1cccc(O)c1,[NH]S(=O)(=O)c1cccc(O)c1 + [CH2]Br,92.3
mercapto,O=S(=O)(NCBr)c1cccc(S)c1,[NH]S(=O)(=O)c1cccc(S)c1 + [CH2]Br,92.4
formyl,O=Cc1cccc(S(=O)(=O)NCBr)c1,[NH]S(=O)(=O)c1cccc(C=O)c1 + [CH2]Br,92.6

substituent,molecule,product,bond dissociation enthalpy (kcal/mol)
4-methylphenyl,Cc1ccc(COCOCS(C)=O)cc1,Cc1ccc([CH]OCOCS(C)=O)cc1 + [H],86.2
2-thienyl,CS(=O)COCOCc1cccs1,CS(=O)COCO[CH]c1cccs1 + [H],87.5
carbamoyl,CS(=O)COCOCC(N)=O,CS(=O)COCO[CH]C(N)=O + [H],90.7
dimethylamino,CN(C)COCOCS(C)=O,CN(C)[CH]OCOCS(C)=O + [H],94.7
aminomethyl,CS(=O)COCOCCN,CS(=O)COCO[CH]CN + [H],96.6
H,COCOCS(C)=O,[CH2]OCOCS(C)=O + [H],98.1
acetoxy,CC(=O)OCOCOCS(C)=O,CC(=O)O[CH]OCOCS(C)=O + [H],101.0

**Deprotonation enthalpy**

substituent,molecule,product,deprotonation enthalpy (kcal/mol)
fluoro,COC(=O)CC(F)=C=O,COC(=O)[CH-]C(F)=C=O,345.5
phenyl,COC(=O)CC(=C=O)c1ccccc1,COC(=O)[CH-]C(=C=O)c1ccccc1,353.8
tert-butyl,COC(=O)CC(=C=O)C(C)(C)C,COC(=O)[CH-]C(=C=O)C(C)(C)C,357.4
dimethylphosphino,COC(=O)CC(=C=O)P(C)C,COC(=O)[CH-]C(=C=O)P(C)C,358.7
cyclopropyl,COC(=O)CC(=C=O)C1CC1,COC(=O)[CH-]C(=C=O)C1CC1,359.7
H,COC(=O)CC=C=O,COC(=O)[CH-]C=C=O,360.0